**Electron affinities of radicals, computed (gas phase, 298.15 K, ±0.5 kcal/mol)**

radical: anion | electron affinity (kcal/mol)
- [O]c1cnc(C=O)nc1: O=Cc1ncc([O-])cn1 | 80.8
- O=[N+]([O-])c1cnc([S])nc1: O=[N+]([O-])c1cnc([S-])nc1 | 81.6